Effects of one substituent (calculated, isolated molecules, 298.15 K, ±0.7 kcal/mol)

**Addition of hydrogen cyanide to the carbonyl group with C#N**

substituent: molecule; product; reaction enthalpy (kcal/mol)
cyano: N#Cc1cccc(C(=O)CCN)c1; N#Cc1cccc(C(O)(C#N)CCN)c1; -11.7
nitro: NCCC(=O)c1cccc([N+](=O)[O-])c1; N#CC(O)(CCN)c1cccc([N+](=O)[O-])c1; -11.8
methylsulfonyl: CS(=O)(=O)c1cccc(C(=O)CCN)c1; CS(=O)(=O)c1cccc(C(O)(C#N)CCN)c1; -12.4
vinyl: C=Cc1cccc(C(=O)CCN)c1; C=Cc1cccc(C(O)(C#N)CCN)c1; -9.8
aminomethyl: NCCC(=O)c1cccc(CN)c1; N#CC(O)(CCN)c1cccc(CN)c1; -10.9
carboxy: NCCC(=O)c1cccc(C(=O)O)c1; N#CC(O)(CCN)c1cccc(C(=O)O)c1; -11.2
dimethylamino: CN(C)c1cccc(C(=O)CCN)c1; CN(C)c1cccc(C(O)(C#N)CCN)c1; -11.1
hydroxymethyl: NCCC(=O)c1cccc(CO)c1; N#CC(O)(CCN)c1cccc(CO)c1; -11.3

**Bond dissociation enthalpy**

substituent: molecule; product; bond dissociation enthalpy (kcal/mol)
H: O=C(OCF)c1ccccc1; O=C(O[CH]F)c1ccccc1 + [H]; 101.2
methyl: Cc1cccc(C(=O)OCF)c1; Cc1cccc(C(=O)O[CH]F)c1 + [H]; 101.2
aminomethyl: NCc1cccc(C(=O)OCF)c1; NCc1cccc(C(=O)O[CH]F)c1 + [H]; 101.2
mercapto: O=C(OCF)c1cccc(S)c1; O=C(O[CH]F)c1cccc(S)c1 + [H]; 101.3
dimethylamino: CN(C)c1cccc(C(=O)OCF)c1; CN(C)c1cccc(C(=O)O[CH]F)c1 + [H]; 101.1
amino: Nc1cccc(C(=O)OCF)c1; Nc1cccc(C(=O)O[CH]F)c1 + [H]; 101.2
nitro: O=C(OCF)c1cccc([N+](=O)[O-])c1; O=C(O[CH]F)c1cccc([N+](=O)[O-])c1 + [H]; 101.7
vinyl: C=Cc1cccc(C(=O)OCF)c1; C=Cc1cccc(C(=O)O[CH]F)c1 + [H]; 101.2

**Esterification with methanol with CO**

substituent: molecule; product; reaction enthalpy (kcal/mol)
4-aminophenyl: CC(C(=O)O)c1ccc(N)cc1; COC(=O)C(C)c1ccc(N)cc1 + O; -5.1
4-chlorophenyl: CC(C(=O)O)c1ccc(Cl)cc1; COC(=O)C(C)c1ccc(Cl)cc1 + O; -5.2
allyl: C=CCC(C)C(=O)O; C=CCC(C)C(=O)OC + O; -5.1
aminomethyl: CC(CN)C(=O)O; COC(=O)C(C)CN + O; -4.5
4-(trifluoromethyl)phenyl: CC(C(=O)O)c1ccc(C(F)(F)F)cc1; COC(=O)C(C)c1ccc(C(F)(F)F)cc1 + O; -5.3
cyanomethyl: CC(CC#N)C(=O)O; COC(=O)C(C)CC#N + O; -5.2
propynyl: CC#CC(C)C(=O)O; CC#CC(C)C(=O)OC + O; -5.1
isopropyl: CC(C)C(C)C(=O)O; COC(=O)C(C)C(C)C + O; -5.1